## Computed isomers of C3H8N2OS (isolated molecules, 298.15 K, from a machine-learned potential, ±0.7 kJ/mol)

isomer: relative enthalpy (kJ/mol)
C[S@@](=O)C/N=C/N: 4
C[S@@](=O)C/N=C\N: 0